Bond strengths, calculated (gas phase, 298.15 K, ±1.8 kJ/mol)

CC(=N)Cc1ccccc1

bond	radicals formed	bond dissociation enthalpy (kJ/mol)
C-H	CC(=N)Cc1cc[c]cc1 + [H]	472.7
C-H	CC(=N)Cc1[c]cccc1 + [H]	471.9
C-H	CC(=N)Cc1c[c]ccc1 + [H]	471.5
C-C	[CH2]C(C)=N + [c]1ccccc1	396.9
C-H	[CH2]C(=N)Cc1ccccc1 + [H]	392.1
N-H	CC(=[N])Cc1ccccc1 + [H]	379.2
C-C	[CH3] + N=[C]Cc1ccccc1	379.1
C-H	CC(=N)[CH]c1ccccc1 + [H]	360.6
C-C	C[C]=N + [CH2]c1ccccc1	320.5

CC(=N)Cl

bond	radicals formed	bond dissociation enthalpy (kJ/mol)
N-H	CC(=[N])Cl + [H]	401.7
C-H	[CH2]C(=N)Cl + [H]	397.0
C-C	[CH3] + N=[C]Cl	392.5
C-Cl	C[C]=N + [Cl]	362.9

CC(=N)N(C)C

bond	radicals formed	bond dissociation enthalpy (kJ/mol)
C-H	[CH2]C(=N)N(C)C + [H]	402.4
N-H	CC(=[N])N(C)C + [H]	398.8
C-H	[CH2]N(C)C(C)=N + [H]	377.4
C-C	[CH3] + CN(C)[C]=N	370.7
C-N	C[C]=N + C[N]C	366.7
C-N	C[N]C(C)=N + [CH3]	330.6

CC(=N)O

bond	radicals formed	bond dissociation enthalpy (kJ/mol)
C-O	C[C]=N + [OH]	451.0
O-H	CC(=N)[O] + [H]	421.8
N-H	CC(=[N])O + [H]	413.5
C-C	[CH3] + N=[C]O	403.1
C-H	[CH2]C(=N)O + [H]	401.3

CC(=N)OC(F)(F)F

bond	radicals formed	bond dissociation enthalpy (kJ/mol)
C-F	CC(=N)O[C](F)F + [F]	530.1
C-O	C[C]=N + [O]C(F)(F)F	428.8
N-H	CC(=[N])OC(F)(F)F + [H]	412.2
C-H	[CH2]C(=N)OC(F)(F)F + [H]	401.2
C-C	[CH3] + N=[C]OC(F)(F)F	399.9
C-O	CC(=N)[O] + F[C](F)F	379.0

CC(=N)Oc1ccccc1

bond	radicals formed	bond dissociation enthalpy (kJ/mol)
C-H	CC(=N)Oc1cc[c]cc1 + [H]	474.7
C-H	CC(=N)Oc1[c]cccc1 + [H]	474.3
C-H	CC(=N)Oc1c[c]ccc1 + [H]	472.6
N-H	CC(=[N])Oc1ccccc1 + [H]	412.3
C-H	[CH2]C(=N)Oc1ccccc1 + [H]	405.7
C-C	[CH3] + N=[C]Oc1ccccc1	397.4
C-O	CC(=N)[O] + [c]1ccccc1	383.0
C-O	C[C]=N + [O]c1ccccc1	313.0

CC(=N)S

bond	radicals formed	bond dissociation enthalpy (kJ/mol)
C-H	[CH2]C(=N)S + [H]	396.9
N-H	CC(=[N])S + [H]	382.5
C-C	[CH3] + N=[C]S	365.4
S-H	CC(=N)[S] + [H]	361.3
C-S	C[C]=N + [SH]	316.8

CC(=N)S(C)(=O)=O

bond	radicals formed	bond dissociation enthalpy (kJ/mol)
C-H	[CH2]S(=O)(=O)C(C)=N + [H]	435.6
C-H	[CH2]C(=N)S(C)(=O)=O + [H]	388.5
C-C	[CH3] + CS(=O)(=O)[C]=N	385.8
N-H	CC(=[N])S(C)(=O)=O + [H]	378.1
C-S	CC(=N)[S](=O)=O + [CH3]	287.1
C-S	C[C]=N + C[S](=O)=O	274.9